Calculated isomers (gas phase, 298.15 K, machine-learned potential, ±0.8 kJ/mol):

C7H9NO

isomer: ΔH relative to the lowest isomer listed (kJ/mol)
CC#C/C=C(\C)C(N)=O: 0.0
CC#C/C=C(/C)C(N)=O: 1.0

C7H16Si

CC/C=C/[Si](C)(C)C: 0.0
CC/C=C\[Si](C)(C)C: 6.9